Isomers (calculated, isolated molecules, 298.15 K, machine-learned potential, ±0.3 kcal/mol)

**C5H8F3NO**

isomer: enthalpy above the lowest of these (kcal/mol)
NCCC(=O)CC(F)(F)F: 0.0
N=C(CCO)CC(F)(F)F: 5.3
N[C@H]1CO[C@H](C(F)(F)F)C1: 6.7
FC(F)(F)N1CCCOC1: 8.9
C/N=C(/CCO)C(F)(F)F: 18.0
OCC[C@H]1N[C@@H]1C(F)(F)F: 24.4
COCC/N=C/C(F)(F)F: 29.7

**C10H11NO2**

O=C(CC1CC1)/N=C/c1ccco1: 0.0
O=C(CC1CC1)/N=C\c1ccco1: 0.8

**C3H9NOSi**

CC(=O)NC[SiH3]: 0.0
NC[SiH2]CC=O: 10.9
OC[C@H]1C[N@]1[SiH3]: 25.9